## Reaction enthalpies from bond strengths (computed, isolated molecules, 298.15 K, bond dissociation enthalpies in kJ/mol, ±1.8 kJ/mol)

NCCBr + chloromethane, CCl → bromoethane, CCBr + NCCl; broken C-C in NCCBr 349.2, C-Cl in chloromethane, CCl 349.7; formed C-C in bromoethane, CCBr 377.6, C-Cl in NCCl 342.8; ΔH 698.9 - 720.4 = -21.5 kJ/mol